# Enthalpies of isomers (calculated, isolated molecules, 298.15 K)

## C8H15NO2 (±0.9 kJ/mol)

isomer,relative enthalpy (kJ/mol)
CC[C@@H]1CCC[C@H](C(N)=O)O1,0.0
CC[C@@H]1CCC[C@@H](C(N)=O)O1,6.2

## C11H14NO3P (±1.1 kJ/mol)

isomer,relative enthalpy (kJ/mol)
CP(C)C/C(O)=C/c1ccc([N+](=O)[O-])cc1,0.0
CP(C)C/C(O)=C\c1ccc([N+](=O)[O-])cc1,9.7

## C11H18ClN3O2S2 (±1.2 kJ/mol)

isomer,relative enthalpy (kJ/mol)
N[C@@]1([N+](=O)[O-])C[C@@H]2CCN[C@@H]3CS[C@H](Cl)C[C@]23CS1,0.0
N[C@@]1([N+](=O)[O-])C[C@H]2CCN[C@@H]3CS[C@@H](Cl)C[C@]23CS1,4.8
N[C@@]1([N+](=O)[O-])C[C@@H]2CCN[C@H]3CS[C@@H](Cl)C[C@@]23CS1,9.0
N[C@@]1([N+](=O)[O-])C[C@@H]2CCN[C@H]3CS[C@H](Cl)C[C@]23CS1,42.9

## C11H19F (±2 kJ/mol)

isomer,relative enthalpy (kJ/mol)
C=C[C@@H](F)C[C@H](C=C)C(C)(C)C,0.0
C=C[C@@H](CF)C[C@@H](C=C)C(C)C,13.1

## C7H10F5N (±1 kJ/mol)

isomer,relative enthalpy (kJ/mol)
N[C@@H]1C[C@@H](C(F)(F)F)C[C@@H]1C(F)F,0.0
N[C@@H]1C[C@H](C(F)(F)F)C[C@H]1C(F)F,0.2
N[C@@H]1C[C@@H](C(F)(F)F)C[C@H]1C(F)F,1.3
N[C@@H]1C[C@H](C(F)(F)F)C[C@@H]1C(F)F,4.5

## C5H10BNO2 (±0.8 kJ/mol)

isomer,relative enthalpy (kJ/mol)
C=C(C)C/N=C/B(O)O,0.0
C=C(C)C/N=C\B(O)O,22.5

## C14H11NO (±3 kJ/mol)

isomer,relative enthalpy (kJ/mol)
Nc1ccc2cc(-c3ccccc3)oc2c1,0.0
N#Cc1ccc(-c2cccc(CO)c2)cc1,30.6
COc1cccc(-c2ccc(C#N)cc2)c1,53.5
COc1ccc(-c2cccc(C#N)c2)cc1,54.2
N#CCc1cccc(Oc2ccccc2)c1,63.0

## C6H10O2S (±0.8 kJ/mol)

isomer,relative enthalpy (kJ/mol)
CS[C@@H]1C[C@@H](C)C(=O)O1,0.0
CS[C@@H]1C[C@H](C)C(=O)O1,3.1